Relaxed molecules: computed positions (Å); atoms in the order of the SMILES, hydrogens last

O1: at (0.925, -0.923, -3.118)
C2: at (0.046, -0.819, -2.307)
O3: at (-1.231, -1.161, -2.524)
C4: at (0.240, -0.301, -0.968)
C5: at (0.464, 0.140, 0.129)
C6: at (0.747, 0.678, 1.447)
N7: at (-0.515, 0.703, 2.271)
O8: at (-1.178, 1.722, 2.227)
O9: at (-0.774, -0.303, 2.906)
H10: at (-1.275, -1.491, -3.430)
H11: at (1.453, 0.051, 1.984)
H12: at (1.097, 1.704, 1.386)

Bonds of each atom but hydrogen, with their lengths:
O1: C2 1.200
C2: O1 1.200, O3 1.340, C4 1.449
O3: C2 1.340, H10 0.965
C4: C2 1.449, C5 1.203
C5: C4 1.203, C6 1.451
C6: C5 1.451, N7 1.507, H11 1.086, H12 1.086
N7: C6 1.507, O8 1.216, O9 1.218
O8: N7 1.216
O9: N7 1.218

Double bonds: O1=C2, N7=O8
Triple bond: C4#C5

SMILES: O=C(O)C#CC[N+](=O)[O-]

---

C1: at (2.583, -1.884, 3.424)
C2: at (2.246, -0.958, 2.297)
O3: at (2.586, 0.191, 2.203)
O4: at (1.495, -1.597, 1.366)
C5: at (0.986, -0.780, 0.329)
C6: at (0.700, -1.539, -0.951)
C7: at (-0.250, -0.580, -1.685)
C8: at (-1.185, -0.043, -0.588)
C9: at (-1.747, 1.371, -0.765)
C10: at (-2.598, 1.458, -2.024)
C11: at (-0.655, 2.436, -0.769)
C12: at (-0.373, -0.192, 0.691)
O13: at (-0.745, 0.054, 1.810)
H14: at (3.307, -1.409, 4.077)
H15: at (2.973, -2.822, 3.037)
H16: at (1.673, -2.104, 3.979)
H17: at (1.669, 0.054, 0.142)
H18: at (0.190, -2.473, -0.710)
H19: at (1.598, -1.773, -1.517)
H20: at (-0.791, -1.069, -2.492)
H21: at (0.329, 0.235, -2.123)
H22: at (-2.029, -0.731, -0.476)
H23: at (-2.384, 1.552, 0.104)
H24: at (-3.397, 0.717, -2.016)
H25: at (-1.991, 1.290, -2.916)
H26: at (-3.052, 2.445, -2.115)
H27: at (-1.100, 3.429, -0.818)
H28: at (0.003, 2.332, -1.632)
H29: at (-0.045, 2.391, 0.134)

Bonds of each atom but hydrogen, with their lengths:
C1: C2 1.497, H14 1.085, H15 1.087, H16 1.088
C2: C1 1.497, O3 1.202, O4 1.356
O3: C2 1.202
O4: C2 1.356, C5 1.415
C5: O4 1.415, C6 1.515, C12 1.524, H17 1.094
C6: C5 1.515, C7 1.537, H18 1.091, H19 1.087
C7: C6 1.537, C8 1.538, H20 1.088, H21 1.091
C8: C7 1.538, C9 1.532, C12 1.522, H22 1.095
C9: C8 1.532, C10 1.522, C11 1.525, H23 1.093
C10: C9 1.522, H24 1.090, H25 1.092, H26 1.090
C11: C9 1.525, H27 1.089, H28 1.090, H29 1.091
C12: C5 1.524, C8 1.522, O13 1.205
O13: C12 1.205

Double bonds: C2=O3, C12=O13

C8 [C@H]: H22, C9, C12 anticlockwise seen from C7

SMILES: CC(=O)O[C@H]1CC[C@H](C(C)C)C1=O

---

C1: at (-2.219, 0.425, -1.316)
C2: at (-0.777, 0.376, -0.802)
C3: at (0.190, 0.005, -1.928)
Si4: at (-0.654, -0.824, 0.630)
C5: at (1.080, -1.010, 1.344)
C6: at (1.642, 0.223, 2.066)
C7: at (1.898, 1.337, 1.150)
N8: at (2.092, 2.197, 0.403)
H9: at (-2.920, 0.725, -0.537)
H10: at (-2.307, 1.137, -2.138)
H11: at (-2.534, -0.551, -1.691)
H12: at (-0.507, 1.369, -0.431)
H13: at (-0.011, -1.001, -2.300)
H14: at (0.078, 0.695, -2.767)
H15: at (1.230, 0.051, -1.605)
H16: at (-1.548, -0.399, 1.734)
H17: at (-1.083, -2.165, 0.170)
H18: at (1.771, -1.320, 0.556)
H19: at (1.046, -1.833, 2.061)
H20: at (0.950, 0.573, 2.833)
H21: at (2.582, -0.011, 2.565)

Bonds of each atom but hydrogen, with their lengths:
C1: C2 1.532, H9 1.090, H10 1.091, H11 1.092
C2: C1 1.532, C3 1.530, Si4 1.872, H12 1.094
C3: C2 1.530, H13 1.091, H14 1.092, H15 1.090
Si4: C2 1.872, C5 1.884, H16 1.483, H17 1.481
C5: Si4 1.884, C6 1.535, H18 1.093, H19 1.092
C6: C5 1.535, C7 1.465, H20 1.091, H21 1.090
C7: C6 1.465, N8 1.156
N8: C7 1.156

Triple bond: C7#N8

SMILES: CC(C)[SiH2]CCC#N

---

C1: at (3.665, -1.050, -4.702)
C2: at (3.330, -1.144, -3.238)
O3: at (3.842, -1.939, -2.484)
N4: at (2.396, -0.220, -2.803)
C5: at (1.997, -0.132, -1.486)
C6: at (1.095, 0.747, -1.034)
C7: at (0.743, 0.741, 0.389)
O8: at (1.204, 0.005, 1.229)
O9: at (-0.181, 1.688, 0.649)
C10: at (-0.633, 1.753, 2.019)
C11: at (-1.761, 0.798, 2.272)
C12: at (-1.514, -0.491, 2.746)
C13: at (-2.559, -1.379, 2.964)
C14: at (-3.850, -0.958, 2.698)
F15: at (-4.867, -1.810, 2.910)
C16: at (-4.134, 0.312, 2.228)
C17: at (-3.075, 1.186, 2.016)
H18: at (4.464, -0.322, -4.834)
H19: at (4.021, -2.017, -5.040)
H20: at (2.813, -0.738, -5.302)
H21: at (1.995, 0.411, -3.475)
H22: at (2.473, -0.842, -0.825)
H23: at (0.603, 1.464, -1.675)
H24: at (-0.964, 2.781, 2.143)
H25: at (0.209, 1.552, 2.677)
H26: at (-0.494, -0.798, 2.931)
H27: at (-2.387, -2.379, 3.332)
H28: at (-5.157, 0.598, 2.039)
H29: at (-3.275, 2.184, 1.650)

Bonds of each atom but hydrogen, with their lengths:
C1: C2 1.505, H18 1.089, H19 1.084, H20 1.088
C2: C1 1.505, O3 1.209, N4 1.384
O3: C2 1.209
N4: C2 1.384, C5 1.379, H21 1.005
C5: N4 1.379, C6 1.338, H22 1.081
C6: C5 1.338, C7 1.466, H23 1.080
C7: C6 1.466, O8 1.208, O9 1.348
O8: C7 1.208
O9: C7 1.348, C10 1.444
C10: O9 1.444, C11 1.499, H24 1.087, H25 1.087
C11: C10 1.499, C12 1.395, C17 1.394
C12: C11 1.395, C13 1.389, H26 1.081
C13: C12 1.389, C14 1.384, H27 1.079
C14: C13 1.384, F15 1.344, C16 1.384
F15: C14 1.344
C16: C14 1.384, C17 1.389, H28 1.079
C17: C11 1.394, C16 1.389, H29 1.082

Double bonds: C2=O3, C5=C6, C7=O8
Aromatic bonds: C11:C12, C11:C17, C12:C13, C13:C14, C14:C16, C16:C17

C5=C6 E: N4 and C7 on opposite sides

SMILES: CC(=O)N/C=C/C(=O)OCc1ccc(F)cc1